**Bond dissociation enthalpy by substituent (calculated, isolated molecules, 298.15 K, ±0.7 kcal/mol)**

substituent	molecule	product	bond dissociation enthalpy (kcal/mol)
4-(trifluoromethyl)phenyl	O=C(O)COC(=S)Cc1ccc(C(F)(F)F)cc1	O=C(O)CO[C]=S + [CH2]c1ccc(C(F)(F)F)cc1	78.7
mercapto	O=C(O)COC(=S)CS	O=C(O)CO[C]=S + [CH2]S	84.2
dimethylphosphino	CP(C)CC(=S)OCC(=O)O	[CH2]P(C)C + O=C(O)CO[C]=S	89.5
ethyl	CCCC(=S)OCC(=O)O	[CH2]CC + O=C(O)CO[C]=S	92.2
H	CC(=S)OCC(=O)O	[CH3] + O=C(O)CO[C]=S	92.3
tert-butyl	CC(C)(C)CC(=S)OCC(=O)O	[CH2]C(C)(C)C + O=C(O)CO[C]=S	92.6
methoxymethyl	COCCC(=S)OCC(=O)O	[CH2]COC + O=C(O)CO[C]=S	94.2

substituent	molecule	product	bond dissociation enthalpy (kcal/mol)
acetyl	CCS(=O)(=O)NCC(C)=O	C[CH]S(=O)(=O)NCC(C)=O + [H]	99.2
carboxy	CCS(=O)(=O)NCC(=O)O	C[CH]S(=O)(=O)NCC(=O)O + [H]	99.3
cyano	CCS(=O)(=O)NCC#N	C[CH]S(=O)(=O)NCC#N + [H]	99.5
ethynyl	C#CCNS(=O)(=O)CC	C#CCNS(=O)(=O)[CH]C + [H]	99.8
tert-butyl	CCS(=O)(=O)NCC(C)(C)C	C[CH]S(=O)(=O)NCC(C)(C)C + [H]	99.8
amino	CCS(=O)(=O)NCN	C[CH]S(=O)(=O)NCN + [H]	100.1
cyclopropyl	CCS(=O)(=O)NCC1CC1	C[CH]S(=O)(=O)NCC1CC1 + [H]	100.1
phenyl	CCS(=O)(=O)NCc1ccccc1	C[CH]S(=O)(=O)NCc1ccccc1 + [H]	100.3
acetamido	CCS(=O)(=O)NCNC(C)=O	C[CH]S(=O)(=O)NCNC(C)=O + [H]	100.3
acetoxy	CCS(=O)(=O)NCOC(C)=O	C[CH]S(=O)(=O)NCOC(C)=O + [H]	100.3
fluoro	CCS(=O)(=O)NCF	C[CH]S(=O)(=O)NCF + [H]	100.3
vinyl	C=CCNS(=O)(=O)CC	C=CCNS(=O)(=O)[CH]C + [H]	100.3

substituent	molecule	product	bond dissociation enthalpy (kcal/mol)
isopropyl	CC(C)c1cccc(C(=O)NCC(F)(F)F)c1	CC(C)c1cc[c]c(C(=O)NCC(F)(F)F)c1 + [H]	111.0
tert-butyl	CC(C)(C)c1cccc(C(=O)NCC(F)(F)F)c1	CC(C)(C)c1cc[c]c(C(=O)NCC(F)(F)F)c1 + [H]	111.0
methyl	Cc1cccc(C(=O)NCC(F)(F)F)c1	Cc1cc[c]c(C(=O)NCC(F)(F)F)c1 + [H]	111.1
vinyl	C=Cc1cccc(C(=O)NCC(F)(F)F)c1	C=Cc1cc[c]c(C(=O)NCC(F)(F)F)c1 + [H]	111.1
ethynyl	C#Cc1cccc(C(=O)NCC(F)(F)F)c1	C#Cc1cc[c]c(C(=O)NCC(F)(F)F)c1 + [H]	111.4
trifluoromethyl	O=C(NCC(F)(F)F)c1cccc(C(F)(F)F)c1	O=C(NCC(F)(F)F)c1[c]ccc(C(F)(F)F)c1 + [H]	111.6
cyano	N#Cc1cccc(C(=O)NCC(F)(F)F)c1	N#Cc1cc[c]c(C(=O)NCC(F)(F)F)c1 + [H]	111.6
methoxycarbonyl	COC(=O)c1cccc(C(=O)NCC(F)(F)F)c1	COC(=O)c1cc[c]c(C(=O)NCC(F)(F)F)c1 + [H]	111.6
chloro	O=C(NCC(F)(F)F)c1cccc(Cl)c1	O=C(NCC(F)(F)F)c1[c]ccc(Cl)c1 + [H]	111.6
hydroxy	O=C(NCC(F)(F)F)c1cccc(O)c1	O=C(NCC(F)(F)F)c1[c]ccc(O)c1 + [H]	111.9
methylsulfonyl	CS(=O)(=O)c1cccc(C(=O)NCC(F)(F)F)c1	CS(=O)(=O)c1cc[c]c(C(=O)NCC(F)(F)F)c1 + [H]	112.2
nitro	O=C(NCC(F)(F)F)c1cccc([N+](=O)[O-])c1	O=C(NCC(F)(F)F)c1[c]ccc([N+](=O)[O-])c1 + [H]	112.3